Reaction energies, calculated (isolated molecules, 298.15 K, from a machine-learned potential, ±3 kJ/mol)

| reaction | heat of reaction (kJ/mol) | Gibbs energy of reaction (kJ/mol) |
| --- | --- | --- |
| NC(=O)c1cnc([N+](=O)[O-])cn1 + ClCl → NC(=O)c1ncc([N+](=O)[O-])nc1Cl + Cl | -96 | -93 |
| NC(=O)c1cnc([N+](=O)[O-])cn1 + O → N + O=C(O)c1cnc([N+](=O)[O-])cn1 | 24 | 25 |
| CNC(N)c1ncn[nH]1 + ClCl → CNC(N)(Cl)c1ncn[nH]1 + Cl | -136 | -133 |
| CNC(N)c1ncn[nH]1 + C → CNCN + Cc1ncn[nH]1 | 34 | 21 |